# Reaction enthalpies from bond strengths (calculated, gas phase, 298.15 K, bond dissociation enthalpies in kcal/mol, ±0.5 kcal/mol)

CC(CBr)c1nnn[nH]1 + hydrogen, [H][H] → CC(C)c1nnn[nH]1 + hydrogen bromide, Br; broken C-Br in CC(CBr)c1nnn[nH]1 71.8, H-H in hydrogen, [H][H] 104.1; formed C-H in CC(C)c1nnn[nH]1 101.8, Br-H in hydrogen bromide, Br 87.2; ΔH 175.9 - 189.0 = -13.1 kcal/mol